Computed bonds broken and formed (isolated molecules, 298.15 K, bond dissociation enthalpies in kJ/mol, ±2 kJ/mol):

CC#CCON=O + methane (C) → CN=O + CC#CCO: ΔH 3 kJ/mol
  broken: N-O in CC#CCON=O 174, C-H in methane (C) 438
  formed: N-C in CN=O 166, O-H in CC#CCO 443

C#CCC(C)(C)CN + chlorine (ClCl) → C#CCC(C)(C)CCl + NCl: ΔH -11 kJ/mol
  broken: C-N in C#CCC(C)(C)CN 364, Cl-Cl in chlorine (ClCl) 242
  formed: C-Cl in C#CCC(C)(C)CCl 361, N-Cl in NCl 256